**Deprotonation enthalpies, calculated (gas phase, 298.15 K, ±2 kJ/mol)**

CNS(=O)(=O)COC

| ion formed | atom | deprotonation enthalpy (kJ/mol) |
| --- | --- | --- |
| C[N-]S(=O)(=O)COC | N | 1450.0 |
| CNS(=O)(=O)[CH-]OC | C | 1552.4 |

CNS(=O)(=O)CS(C)(=O)=O

| ion formed | atom | deprotonation enthalpy (kJ/mol) |
| --- | --- | --- |
| C[N-]S(=O)(=O)CS(C)(=O)=O | N | 1403.2 |
| CNS(=O)(=O)[CH-]S(C)(=O)=O | C | 1407.8 |
| [CH2-]S(=O)(=O)CS(=O)(=O)NC | C | 1476.2 |